**Conformers (computed, gas phase, atoms numbered as in the SMILES, hydrogens last, from a machine-learned potential, ±0.4 kJ/mol)**

CC(=O)[C@H]1CS[C@H]([C@@](C)(C(=O)C[N+](=O)[O-])[C@@H]2CC[C@@H]3CC[C@@H]32)C1:

| conformer | shape | ΔE (kJ/mol) |
| --- | --- | --- |
| 1 | C1-C2-C4-C5 52°; S6-C7-C8-C9 171°; C7-C8-C10-O11 -101°; C8-C10-C12-N13 -157°; C10-C12-N13-O14 -104° | 0.00 |
| 2 | C1-C2-C4-C5 156°; S6-C7-C8-C9 -60°; C7-C8-C10-O11 -145°; C8-C10-C12-N13 168°; C10-C12-N13-O14 93° | 14.60 |
| 3 | C1-C2-C4-C5 153°; S6-C7-C8-C9 -74°; C7-C8-C10-O11 -136°; C8-C10-C12-N13 157°; C10-C12-N13-O14 102° | 15.98 |
| 4 | C1-C2-C4-C5 60°; S6-C7-C8-C9 -74°; C7-C8-C10-O11 -134°; C8-C10-C12-N13 162°; C10-C12-N13-O14 -80° | 16.30 |
| 5 | C1-C2-C4-C5 50°; S6-C7-C8-C9 172°; C7-C8-C10-O11 -129°; C8-C10-C12-N13 165°; C10-C12-N13-O14 101° | 17.34 |

CC(=O)[C@H]1CS[C@](Cl)(C#N)C[C@H]1[Si](C)(C)C:

| conformer | shape | ΔE (kJ/mol) |
| --- | --- | --- |
| 1 | C1-C2-C4-C5 44°; C11-C12-Si13-C14 26°; C2 on C4 axial; Cl8 on C7 equatorial; C9 on C7 axial; Si13 on C12 equatorial | 0.00 |
| 2 | C1-C2-C4-C5 -52°; C11-C12-Si13-C14 58°; C2 on C4 axial; Cl8 on C7 equatorial; C9 on C7 axial; Si13 on C12 equatorial | 16.35 |
| 3 | C1-C2-C4-C5 159°; C11-C12-Si13-C14 95°; C2 on C4 equatorial; Cl8 on C7 axial; C9 on C7 equatorial; Si13 on C12 axial | 17.70 |
| 4 | C1-C2-C4-C5 156°; C11-C12-Si13-C14 -48° | 21.49 |
| 5 | C1-C2-C4-C5 91°; C11-C12-Si13-C14 161° | 21.80 |

CC(=O)[C@H]1CS[C@@](Cl)(C#N)C[C@H]1[Si](C)(C)C:

| conformer | shape | ΔE (kJ/mol) |
| --- | --- | --- |
| 1 | C1-C2-C4-C5 44°; C11-C12-Si13-C14 -92°; C2 on C4 axial; Cl8 on C7 axial; C9 on C7 equatorial; Si13 on C12 equatorial | 0.00 |
| 2 | C1-C2-C4-C5 -52°; C11-C12-Si13-C14 58°; C2 on C4 axial; Cl8 on C7 axial; C9 on C7 equatorial; Si13 on C12 equatorial | 15.84 |
| 3 | C1-C2-C4-C5 156°; C11-C12-Si13-C14 -48° | 19.51 |

CC(=O)[C@H]1CS[C@@H]2CCN[C@@H]21:

| conformer | shape | ΔE (kJ/mol) |
| --- | --- | --- |
| 1 | C1-C2-C4-C5 49° | 0.00 |
| 2 | C1-C2-C4-C5 151° | 1.24 |
| 3 | C1-C2-C4-C5 52° | 7.80 |
| 4 | C1-C2-C4-C5 166° | 8.54 |
| 5 | C1-C2-C4-C5 160° | 13.52 |

CC(=O)[C@H]1CS[C@@H]2CCN[C@]21S(=O)(=O)N[C@H]1CO1:

| conformer | shape | ΔE (kJ/mol) |
| --- | --- | --- |
| 1 | C1-C2-C4-C5 152°; N10-C11-S12-O13 -72°; C11-S12-N15-C16 -140°; S12-N15-C16-C17 -159° | 0.00 |
| 2 | C1-C2-C4-C5 151°; N10-C11-S12-O13 150°; C11-S12-N15-C16 102°; S12-N15-C16-C17 175°; hydrogen bond N10-H···O14 2.25 Å | 0.29 |
| 3 | C1-C2-C4-C5 150°; N10-C11-S12-O13 160°; C11-S12-N15-C16 97°; S12-N15-C16-C17 -171° | 3.16 |
| 4 | C1-C2-C4-C5 151°; N10-C11-S12-O13 -76°; C11-S12-N15-C16 113°; S12-N15-C16-C17 100° | 4.80 |
| 5 | C1-C2-C4-C5 -54°; N10-C11-S12-O13 -75°; C11-S12-N15-C16 -100°; S12-N15-C16-C17 18° | 15.23 |

CC(=O)[C@H]1CS[C@@H]2CCN[C@]21S(=O)(=O)N[C@@H]1CO1:

| conformer | shape | ΔE (kJ/mol) |
| --- | --- | --- |
| 1 | C1-C2-C4-C5 152°; N10-C11-S12-O13 -64°; C11-S12-N15-C16 -99°; S12-N15-C16-C17 173°; hydrogen bond N10-H···O18 2.09 Å | 0.00 |
| 2 | C1-C2-C4-C5 151°; N10-C11-S12-O13 56°; C11-S12-N15-C16 -148°; S12-N15-C16-C17 -89° | 5.15 |
| 3 | C1-C2-C4-C5 150°; N10-C11-S12-O13 18°; C11-S12-N15-C16 135°; S12-N15-C16-C17 159°; hydrogen bond N10-H···O13 2.25 Å | 10.10 |
| 4 | C1-C2-C4-C5 158°; N10-C11-S12-O13 18°; C11-S12-N15-C16 141°; S12-N15-C16-C17 -67°; hydrogen bond N10-H···O13 2.26 Å | 15.48 |